# Bond dissociation enthalpy by substituent (calculated, isolated molecules, 298.15 K, ±0.6 kcal/mol)

substituent: molecule, product, bond dissociation enthalpy (kcal/mol)
- methoxy: COC(=O)COc1cccc(OC)c1, COC(=O)[CH]Oc1cccc(OC)c1 + [H], 89.3
- ethyl: CCc1cccc(OCC(=O)OC)c1, CCc1cccc(O[CH]C(=O)OC)c1 + [H], 89.3
- mercapto: COC(=O)COc1cccc(S)c1, COC(=O)[CH]Oc1cccc(S)c1 + [H], 89.6
- fluoro: COC(=O)COc1cccc(F)c1, COC(=O)[CH]Oc1cccc(F)c1 + [H], 89.9
- bromo: COC(=O)COc1cccc(Br)c1, COC(=O)[CH]Oc1cccc(Br)c1 + [H], 90.0
- carboxy: COC(=O)COc1cccc(C(=O)O)c1, COC(=O)[CH]Oc1cccc(C(=O)O)c1 + [H], 90.0
- chloro: COC(=O)COc1cccc(Cl)c1, COC(=O)[CH]Oc1cccc(Cl)c1 + [H], 90.0
- carbamoyl: COC(=O)COc1cccc(C(N)=O)c1, COC(=O)[CH]Oc1cccc(C(N)=O)c1 + [H], 90.4

- chloro: O=C(OCCl)c1cccc(Cl)c1, O=[C]c1cccc(Cl)c1 + [O]CCl, 95.6
- methylthio: CSCOC(=O)c1cccc(Cl)c1, CSC[O] + O=[C]c1cccc(Cl)c1, 97.9
- mercapto: O=C(OCS)c1cccc(Cl)c1, O=[C]c1cccc(Cl)c1 + [O]CS, 100.1
- methylsulfonyl: CS(=O)(=O)COC(=O)c1cccc(Cl)c1, CS(=O)(=O)C[O] + O=[C]c1cccc(Cl)c1, 100.4
- ethynyl: C#CCOC(=O)c1cccc(Cl)c1, C#CC[O] + O=[C]c1cccc(Cl)c1, 100.8
- vinyl: C=CCOC(=O)c1cccc(Cl)c1, C=CC[O] + O=[C]c1cccc(Cl)c1, 100.9
- H: COC(=O)c1cccc(Cl)c1, C[O] + O=[C]c1cccc(Cl)c1, 101.0
- benzyl: O=C(OCCc1ccccc1)c1cccc(Cl)c1, O=[C]c1cccc(Cl)c1 + [O]CCc1ccccc1, 101.4

- trimethylsilyl: C[Si](C)(C)C(F)CC1CC1, C[Si](C)(C)C(F)[CH]C1CC1 + [H], 95.2
- silyl: FC([SiH3])CC1CC1, FC([SiH3])[CH]C1CC1 + [H], 95.7
- H: FCCC1CC1, FC[CH]C1CC1 + [H], 97.4
- methyl: CC(F)CC1CC1, CC(F)[CH]C1CC1 + [H], 97.7
- dihydroxyboryl: OB(O)C(F)CC1CC1, OB(O)C(F)[CH]C1CC1 + [H], 97.8
- trifluoromethoxy: FC(CC1CC1)OC(F)(F)F, FC([CH]C1CC1)OC(F)(F)F + [H], 99.8